Bond dissociation enthalpies (calculated, isolated molecules, 298.15 K, ±0.02 eV)

NC(=O)CNCCO:

| bond | radicals formed | bond dissociation enthalpy (eV) |
| --- | --- | --- |
| C-N | [CH2]C(N)=O + [NH]CCO | 3.513 |
| C-C | N[C]=O + [CH2]NCCO | 3.522 |
| C-C | [CH2]NCC(N)=O + [CH2]O | 3.544 |
| C-N | [NH]CC(N)=O + [CH2]CO | 3.652 |
| C-H | NC(=O)[CH]NCCO + [H] (hydrogen atom) | 3.764 |
| C-H | NC(=O)CN[CH]CO + [H] (hydrogen atom) | 3.980 |
| N-H | NC(=O)C[N]CCO + [H] (hydrogen atom) | 4.095 |
| C-H | NC(=O)CNC[CH]O + [H] (hydrogen atom) | 4.125 |
| C-O | [CH2]CNCC(N)=O + [OH] (hydroxyl radical) | 4.145 |
| C-N | [NH2] (amino radical) + O=[C]CNCCO | 4.316 |
| O-H | NC(=O)CNCC[O] + [H] (hydrogen atom) | 4.598 |
| N-H | [NH]C(=O)CNCCO + [H] (hydrogen atom) | 4.914 |

CC#CNC(N)=O:

| bond | radicals formed | bond dissociation enthalpy (eV) |
| --- | --- | --- |
| C-N | CC#C[NH] + N[C]=O | 3.383 |
| C-H | [CH2]C#CNC(N)=O + [H] (hydrogen atom) | 3.882 |
| N-H | CC#C[N]C(N)=O + [H] (hydrogen atom) | 3.932 |
| C-N | CC#CN[C]=O + [NH2] (amino radical) | 4.409 |
| N-H | CC#CNC([NH])=O + [H] (hydrogen atom) | 4.830 |
| C-C | [CH3] (methyl radical) + [C]#CNC(N)=O | 4.851 |
| C-N | [C]#CC + [NH]C(N)=O | 5.349 |